One bond to hydrogen stretched or pressed: calculated positions (Å) and forces (eV/Å, ±0.009); atoms in the order of the SMILES, hydrogens last

molecule,bond,relaxed length (Å),length (Å),"force on H, away from its neighbour (eV/Å)",energy above the relaxed shape (eV)
CC(C)(C)/C=C/[C@H](C=O)c1ccncc1,C1–H18,1.090,0.961,6.308,0.361
O=C(O)CCC(=S)OCCc1ccccc1,C15–H29,1.081,0.995,3.885,0.154
C=C/C=N\OC(=O)C[Si](C)(C)C,C12–H27,1.091,1.309,-3.939,0.529
C=C/C=C(/C(=O)C#CC)[S@](C)=O,C11–H22,1.087,1.195,-2.668,0.160
CC#C/C(O)=C\C(=O)CCc1ccccc1,C12–H26,1.081,1.405,-4.738,1.035
CN(C)CC(=O)C1CC1,C3–H13,1.088,1.000,3.817,0.155

CC(C)(C)/C=C/[C@H](C=O)c1ccncc1

32
positions, forces
C 0.339 2.493 2.032 -1.995 3.407 -4.489
C -0.714 1.753 1.218 -0.031 0.116 -0.123
C -1.227 2.665 0.099 -0.018 -0.026 0.006
C -1.887 1.371 2.125 -0.007 -0.003 0.024
C -0.179 0.497 0.583 0.002 -0.006 0.003
C 1.059 0.018 0.691 0.005 -0.016 -0.008
C 1.552 -1.247 0.042 -0.006 -0.009 0.028
C 2.930 -1.063 -0.575 0.005 0.042 0.003
O 3.562 -0.038 -0.547 -0.018 -0.021 0.000
C 0.625 -1.824 -0.997 0.017 0.023 -0.020
C 0.468 -1.200 -2.234 -0.014 -0.014 -0.009
C -0.399 -1.756 -3.165 0.011 -0.009 0.003
N -1.107 -2.870 -2.952 0.016 0.007 0.026
C -0.950 -3.460 -1.765 -0.016 0.005 -0.018
C -0.105 -2.983 -0.769 -0.009 -0.021 0.010
H 1.186 2.786 1.411 -0.060 0.055 -0.063
H -0.094 3.397 2.461 -0.033 0.048 -0.089
H 0.667 1.951 2.754 2.143 -3.582 4.730
H -0.411 2.967 -0.558 0.001 -0.003 0.003
H -1.681 3.563 0.520 0.003 0.003 0.005
H -1.980 2.156 -0.503 -0.013 -0.001 -0.019
H -1.552 0.731 2.941 -0.010 -0.004 0.003
H -2.655 0.835 1.565 0.007 -0.003 0.003
H -2.343 2.264 2.554 0.003 -0.001 -0.003
H -0.902 -0.043 -0.025 0.000 0.002 0.004
H 1.802 0.543 1.277 0.012 0.009 0.004
H 1.697 -2.015 0.814 0.001 0.014 -0.005
H 3.334 -1.965 -1.068 0.007 -0.016 -0.005
H 1.004 -0.289 -2.465 -0.001 0.002 0.000
H -0.531 -1.288 -4.132 -0.004 0.002 0.004
H -1.529 -4.360 -1.602 0.003 0.001 -0.002
H -0.024 -3.510 0.172 -0.002 0.003 -0.007

O=C(O)CCC(=S)OCCc1ccccc1

30
positions, forces
O 0.796 2.057 1.017 0.031 0.000 0.020
C -0.151 2.108 0.273 -0.028 -0.002 0.005
O -0.050 1.979 -1.057 0.029 -0.005 -0.034
C -1.569 2.327 0.727 -0.021 0.024 0.012
C -1.825 1.624 2.053 0.020 -0.013 0.009
C -1.677 0.120 2.003 0.007 0.000 -0.010
S -1.673 -0.819 3.336 -0.001 -0.004 0.000
O -1.579 -0.301 0.745 -0.005 0.006 0.017
C -1.452 -1.707 0.469 -0.014 0.004 -0.002
C -0.001 -2.149 0.500 0.018 0.005 -0.013
C 0.868 -1.424 -0.496 -0.001 -0.017 0.039
C 0.623 -1.531 -1.868 0.008 0.012 0.026
C 1.410 -0.850 -2.786 0.013 0.005 -0.029
C 2.467 -0.055 -2.345 -0.075 -0.052 -0.037
C 2.723 0.052 -0.984 -2.794 -2.124 -1.207
C 1.925 -0.628 -0.067 -0.072 -0.044 -0.077
H 0.873 1.754 -1.252 -0.024 0.002 0.000
H -2.254 2.000 -0.050 0.000 -0.002 -0.005
H -1.705 3.401 0.865 0.007 -0.005 -0.006
H -2.835 1.836 2.403 -0.006 0.003 -0.002
H -1.140 1.991 2.815 -0.010 -0.004 -0.007
H -2.045 -2.262 1.193 0.006 0.005 -0.004
H -1.875 -1.815 -0.527 -0.003 -0.007 0.001
H 0.009 -3.222 0.293 -0.004 0.002 0.006
H 0.390 -2.012 1.508 -0.003 -0.003 -0.004
H -0.191 -2.151 -2.221 -0.011 -0.009 -0.010
H 1.206 -0.943 -3.843 0.000 0.001 -0.002
H 3.085 0.470 -3.060 0.001 -0.001 0.013
H 3.471 0.621 -0.658 2.924 2.217 1.275
H 2.114 -0.519 0.992 0.008 0.007 0.023

C=C/C=N\OC(=O)C[Si](C)(C)C

27
positions, forces
C 3.595 3.551 0.554 -0.043 -0.012 0.019
C 2.641 2.825 -0.039 0.031 -0.001 -0.003
C 1.447 2.432 0.691 -0.014 0.001 0.037
N 0.458 1.729 0.274 0.009 0.011 -0.006
O 0.664 1.352 -1.066 -0.016 -0.009 -0.007
C -0.348 0.592 -1.619 0.036 -0.008 -0.004
O -0.188 0.266 -2.762 -0.010 0.007 0.008
C -1.496 0.193 -0.765 -0.069 -0.009 0.000
Si -1.212 -1.505 0.035 0.089 -0.171 0.061
C -1.045 -2.766 -1.324 -0.031 0.019 -0.005
C 0.331 -1.476 1.081 -0.008 0.003 -0.010
C -2.709 -1.858 1.091 0.305 -3.026 1.473
H 3.501 3.863 1.586 0.002 -0.005 -0.015
H 4.487 3.846 0.024 0.018 0.008 -0.011
H 2.730 2.511 -1.068 0.000 0.003 0.006
H 1.341 2.750 1.722 -0.001 -0.005 -0.022
H -1.704 0.921 0.012 0.000 0.019 0.008
H -2.357 0.090 -1.427 0.019 -0.001 0.008
H -0.228 -2.506 -1.996 0.014 0.004 -0.014
H -0.850 -3.758 -0.914 0.002 -0.003 0.010
H -1.956 -2.822 -1.922 0.004 -0.004 0.002
H 0.255 -0.742 1.883 -0.003 0.002 0.003
H 0.500 -2.457 1.527 -0.002 0.004 0.003
H 1.209 -1.225 0.484 0.007 0.006 -0.008
H -2.827 -1.106 1.872 0.003 -0.165 0.113
H -3.620 -1.867 0.491 -0.002 -0.182 0.098
H -2.601 -3.026 1.673 -0.340 3.515 -1.744

C=C/C=C(/C(=O)C#CC)[S@](C)=O

22
positions, forces
C -2.850 -0.093 -1.758 -0.005 0.057 0.018
C -1.853 -0.872 -1.314 0.009 -0.035 -0.019
C -0.875 -0.338 -0.389 -0.003 0.037 0.010
C 0.215 -0.931 0.143 -0.005 -0.001 0.026
C 1.094 -0.211 1.089 -0.004 0.030 0.006
O 2.093 -0.742 1.546 0.010 -0.012 0.003
C 0.742 1.149 1.453 0.005 -0.029 -0.012
C 0.485 2.284 1.779 -0.003 0.011 -0.001
C 0.193 3.652 2.185 -0.013 0.006 -0.007
S 0.686 -2.653 -0.075 0.013 0.018 -0.114
C 2.133 -2.335 -1.098 -0.770 1.169 -1.986
O -0.298 -3.313 -0.965 -0.011 -0.002 0.036
H -2.940 0.938 -1.439 0.004 -0.029 -0.006
H -3.591 -0.468 -2.447 -0.010 -0.009 -0.012
H -1.753 -1.899 -1.630 -0.005 0.011 0.005
H -1.040 0.692 -0.079 0.006 -0.028 -0.008
H 0.931 4.333 1.765 -0.003 -0.004 0.004
H 0.227 3.738 3.269 0.002 0.002 0.002
H -0.794 3.956 1.843 0.009 -0.001 0.003
H 2.855 -1.754 -0.531 -0.016 0.049 -0.063
H 2.538 -3.313 -1.348 -0.031 0.041 -0.080
H 1.772 -1.767 -2.086 0.821 -1.279 2.193

CC#C/C(O)=C\C(=O)CCc1ccccc1

30
positions, forces
C 2.497 -0.876 1.004 -0.004 -0.019 0.002
C 2.004 -0.933 -0.366 -0.001 0.006 0.013
C 1.566 -0.927 -1.493 0.006 -0.008 0.008
C 1.132 -1.004 -2.849 -0.023 0.000 -0.030
O 1.757 -1.960 -3.597 -0.004 0.016 0.016
C 0.194 -0.252 -3.461 0.019 -0.019 -0.007
C -0.624 0.838 -2.910 0.001 -0.008 -0.010
O -1.379 1.434 -3.662 0.000 -0.007 0.014
C -0.582 1.187 -1.442 -0.008 0.002 -0.013
C -1.425 0.186 -0.636 0.013 -0.015 -0.040
C -1.236 0.315 0.851 -0.102 0.328 -0.290
C -1.345 1.552 1.491 -0.852 3.268 -2.106
C -1.157 1.663 2.864 -0.079 0.309 -0.140
C -0.860 0.535 3.624 0.002 -0.043 -0.056
C -0.759 -0.702 2.999 0.017 -0.040 0.059
C -0.944 -0.807 1.625 0.018 0.016 0.084
H 3.534 -0.547 1.023 0.003 -0.001 0.000
H 1.894 -0.182 1.589 -0.001 0.002 -0.006
H 2.436 -1.857 1.473 0.003 0.016 0.000
H 2.396 -2.410 -3.040 0.008 -0.001 -0.005
H 0.015 -0.461 -4.507 0.000 0.004 0.001
H 0.441 1.186 -1.071 0.001 0.008 0.000
H -0.989 2.192 -1.348 0.013 -0.029 -0.012
H -2.474 0.333 -0.898 -0.017 0.013 0.018
H -1.167 -0.831 -0.933 0.009 0.003 0.000
H -1.647 2.701 0.740 1.005 -3.869 2.543
H -1.245 2.628 3.341 0.003 0.012 0.024
H -0.713 0.622 4.692 -0.011 0.015 -0.028
H -0.532 -1.586 3.582 -0.012 0.020 -0.022
H -0.854 -1.772 1.141 -0.011 0.021 -0.019

CN(C)CC(=O)C1CC1

22
positions, forces
C -0.793 1.566 1.014 0.030 -0.026 0.019
N 0.416 1.365 0.233 -0.084 0.000 0.027
C 1.288 2.520 0.348 -2.917 0.524 2.064
C 1.105 0.166 0.669 -0.013 0.013 0.019
C 0.327 -1.104 0.374 0.017 0.047 -0.024
O 0.302 -2.014 1.177 -0.002 -0.031 0.018
C -0.352 -1.194 -0.941 -0.003 -0.015 -0.013
C -0.396 -2.567 -1.579 -0.023 0.012 0.020
C -1.634 -2.000 -0.983 0.029 -0.002 -0.012
H -1.456 0.709 0.902 -0.021 -0.013 -0.002
H -1.315 2.450 0.655 -0.002 0.011 0.000
H -0.577 1.696 2.086 -0.005 0.003 -0.022
H 2.103 2.388 -0.217 3.101 -0.530 -2.161
H 1.609 2.699 1.386 -0.063 0.015 0.026
H 0.764 3.407 -0.004 -0.048 0.002 0.045
H 2.050 0.091 0.123 0.013 -0.002 -0.004
H 1.337 0.170 1.745 0.000 0.000 -0.006
H -0.275 -0.328 -1.579 0.000 -0.010 0.011
H 0.100 -3.351 -1.028 0.001 0.003 -0.003
H -0.310 -2.604 -2.654 0.001 0.002 -0.005
H -1.953 -2.408 -0.037 -0.005 -0.008 0.011
H -2.410 -1.644 -1.641 -0.006 0.006 -0.009